Reaction enthalpies from bond strengths, calculated (gas phase, 298.15 K, bond dissociation enthalpies in kJ/mol, ±2 kJ/mol)

C#Cc1ccc(C#C)o1 + BrBr → C#CBr + C#Cc1ccc(Br)o1: ΔH 47.8 kJ/mol
  broken: C-C in C#Cc1ccc(C#C)o1 612.5, Br-Br in BrBr 192.5
  formed: C-Br in C#CBr 398.6, C-Br in C#Cc1ccc(Br)o1 358.6

C#Cc1ccc(C=C)o1 + C → C=Cc1ccc(C#CC)o1 + [H][H]: ΔH 31.3 kJ/mol
  broken: C-H in C#Cc1ccc(C=C)o1 512.5, C-H in C 438.0
  formed: C-C in C=Cc1ccc(C#CC)o1 483.8, H-H in [H][H] 435.4

C#Cc1ccc(F)o1 + BrBr → C#CBr + Fc1ccc(Br)o1: ΔH 51.1 kJ/mol
  broken: C-C in C#Cc1ccc(F)o1 617.7, Br-Br in BrBr 192.5
  formed: C-Br in C#CBr 398.6, C-Br in Fc1ccc(Br)o1 360.5

C#Cc1ccc(N)o1 + S → NS + C#Cc1ccco1: ΔH 68.6 kJ/mol
  broken: N-C in C#Cc1ccc(N)o1 468.1, S-H in S 380.5
  formed: N-S in NS 278.6, C-H in C#Cc1ccco1 501.4

C#Cc1ccc(SC)o1 + OO → C#CO + CSc1ccc(O)o1: ΔH -181.0 kJ/mol
  broken: C-C in C#Cc1ccc(SC)o1 610.6, O-O in OO 209.5
  formed: C-O in C#CO 512.3, C-O in CSc1ccc(O)o1 488.8